Computed isomers (gas phase, 298.15 K)

**C12H10F5N5O (±1.4 kJ/mol)**

isomer: ΔH relative to the lowest isomer listed (kJ/mol)
C[C@H](/N=C\c1ccccc1C(F)(F)OC(F)(F)F)n1ncnn1: 28
C[C@H](/N=C/c1ccccc1C(F)(F)OC(F)(F)F)n1ncnn1: 0

**C18H23N5O (±4 kJ/mol)**

C#C[C@H](C)c1c(NCC=C)ccc(CO)c1[C@H](C)c1nnn(C)n1: 344
C=Cc1ccnnc1N[C@H]1CCN1CCc1cccnc1OCC: 213
c1cc2cnnc(OC[C@H]3CC[C@H]4C[C@H]5CCNC[C@@H]5[C@H]43)c2nn1: 191
O=C(Cc1c[nH]c2nncnc12)[C@]12CCC[C@H]1[C@@H]1CCCC[C@H]1N2: 36
C[C@H](c1c[nH]cn1)c1cc2c(CCO)nncc2c(C(C)(C)C)n1: 36
O=C(Nc1cc2ncnnc2cn1)[C@H]1CCC[C@@H]2CCCC[C@H]2C1: 0